Conformers (calculated, gas phase, atoms numbered as in the SMILES, hydrogens last, ±0.4 kJ/mol)

**C#C[C@@H](c1nccc(S)n1)[C@@H]1CC[C@H](NO)CN1**

conformer,shape,ΔE (kJ/mol)
1,C2-C3-C4-N5 124°; C7-C8-S9-H23 -179°; C2-C3-C11-C12 -57°; C13-C14-N15-O16 -175°; C14-N15-O16-H31 -123°; C3 on C11 equatorial; N15 on C14 axial; hydrogen bond N18-H···N5 2.20 Å,0.00
2,C2-C3-C4-N5 -155°; C7-C8-S9-H23 180°; C2-C3-C11-C12 -72°; C13-C14-N15-O16 -178°; C14-N15-O16-H31 -124°; hydrogen bond N18-H···N5 2.24 Å,14.16
3,C2-C3-C4-N5 48°; C7-C8-S9-H23 -180°; C2-C3-C11-C12 67°; C13-C14-N15-O16 78°; C14-N15-O16-H31 -128°; hydrogen bond N18-H···N5 2.27 Å,14.92
4,C2-C3-C4-N5 -138°; C7-C8-S9-H23 177°; C2-C3-C11-C12 67°; C13-C14-N15-O16 79°; C14-N15-O16-H31 -128°; hydrogen bond N18-H···N10 2.29 Å,14.92
5,C2-C3-C4-N5 59°; C7-C8-S9-H23 -179°; C2-C3-C11-C12 -179°; C13-C14-N15-O16 -171°; C14-N15-O16-H31 -125°,15.46

**C#C[C@@H](c1nccc(S)n1)[C@H]1CC[C@@H](NO)CN1**

conformer,shape,ΔE (kJ/mol)
1,C2-C3-C4-N5 -146°; C7-C8-S9-H23 -180°; C2-C3-C11-C12 171°; C13-C14-N15-O16 -47°; C14-N15-O16-H31 -124°; C3 on C11 equatorial; N15 on C14 axial,0.00
2,C2-C3-C4-N5 -92°; C7-C8-S9-H23 -1°; C2-C3-C11-C12 64°; C13-C14-N15-O16 -48°; C14-N15-O16-H31 -126°; C3 on C11 equatorial; N15 on C14 axial,2.00
3,C2-C3-C4-N5 66°; C7-C8-S9-H23 180°; C2-C3-C11-C12 57°; C13-C14-N15-O16 -69°; C14-N15-O16-H31 125°; C3 on C11 equatorial; N15 on C14 axial,2.15
4,C2-C3-C4-N5 78°; C7-C8-S9-H23 -179°; C2-C3-C11-C12 180°; C13-C14-N15-O16 179°; C14-N15-O16-H31 123°; C3 on C11 equatorial; N15 on C14 axial; hydrogen bond N18-H···N5 2.19 Å,9.47
5,C2-C3-C4-N5 44°; C7-C8-S9-H23 179°; C2-C3-C11-C12 177°; C13-C14-N15-O16 67°; C14-N15-O16-H31 37°; C3 on C11 equatorial; N15 on C14 axial; hydrogen bond O16-H···N18 1.91 Å,9.96

**C#C[C@@H](c1nccc(S)n1)[C@H]1CC[C@H](NO)CN1**

conformer,shape,ΔE (kJ/mol)
1,C2-C3-C4-N5 -118°; C7-C8-S9-H23 179°; C2-C3-C11-C12 58°; C13-C14-N15-O16 165°; C14-N15-O16-H31 126°; C3 on C11 equatorial; N15 on C14 equatorial,0.00
2,C2-C3-C4-N5 66°; C7-C8-S9-H23 -180°; C2-C3-C11-C12 56°; C13-C14-N15-O16 -178°; C14-N15-O16-H31 -125°; C3 on C11 equatorial; N15 on C14 equatorial,3.35
3,C2-C3-C4-N5 23°; C7-C8-S9-H23 -179°; C2-C3-C11-C12 -63°; C13-C14-N15-O16 -177°; C14-N15-O16-H31 -125°; C3 on C11 equatorial; N15 on C14 equatorial,3.59
4,C2-C3-C4-N5 -118°; C7-C8-S9-H23 179°; C2-C3-C11-C12 59°; C13-C14-N15-O16 -54°; C14-N15-O16-H31 -126°; C3 on C11 equatorial; N15 on C14 equatorial,4.55
5,C2-C3-C4-N5 -117°; C7-C8-S9-H23 180°; C2-C3-C11-C12 59°; C13-C14-N15-O16 -71°; C14-N15-O16-H31 124°; C3 on C11 equatorial; N15 on C14 equatorial,4.85

**CC(=O)[C@@H]1C[N@@]1P(C)C**

conformer,shape,ΔE (kJ/mol)
1,C1-C2-C4-C5 52°; C5-N6-P7-C8 160°,0.00
2,C1-C2-C4-C5 33°; C5-N6-P7-C8 -101°,0.30
3,C1-C2-C4-C5 -161°; C5-N6-P7-C8 -97°,8.34
4,C1-C2-C4-C5 -177°; C5-N6-P7-C8 -99°,8.51

**NCOC(=O)c1cccc(S)c1**

conformer,shape,ΔE (kJ/mol)
1,H13-N1-C2-O3 61°; N1-C2-O3-C4 -180°; C2-O3-C4-O5 0°; O3-C4-C6-C7 0°; C9-C10-S11-H20 180°,0.00
2,H13-N1-C2-O3 61°; N1-C2-O3-C4 -180°; C2-O3-C4-O5 -1°; O3-C4-C6-C7 -179°; C9-C10-S11-H20 1°,0.75
3,H13-N1-C2-O3 62°; N1-C2-O3-C4 178°; C2-O3-C4-O5 1°; O3-C4-C6-C7 179°; C9-C10-S11-H20 180°,0.76
4,H13-N1-C2-O3 -62°; N1-C2-O3-C4 178°; C2-O3-C4-O5 0°; O3-C4-C6-C7 0°; C9-C10-S11-H20 -1°,1.18